## Conformers (calculated, isolated molecules, atoms numbered as in the SMILES, hydrogens last, ±0.4 kJ/mol)

### CC(=O)N/C(C)=C\Cl

conformer: shape | energy above the lowest (kJ/mol)
1: C1-C2-N4-C5 178°; C2-N4-C5-C6 2° | 0.00
2: C1-C2-N4-C5 1°; C2-N4-C5-C6 -1° | 18.06
3: C1-C2-N4-C5 175°; C2-N4-C5-C6 -117° | 22.74

### C=CCC[C@H](CC=O)OC(F)(F)F

1: C1-C2-C3-C4 -118°; C2-C3-C4-C5 -178°; C3-C4-C5-C6 -174°; C4-C5-C6-C7 75°; C5-C6-C7-O8 3° | 0.00
2: C1-C2-C3-C4 -118°; C2-C3-C4-C5 70°; C3-C4-C5-C6 -169°; C4-C5-C6-C7 74°; C5-C6-C7-O8 -113° | 3.35
3: C1-C2-C3-C4 -118°; C2-C3-C4-C5 176°; C3-C4-C5-C6 56°; C4-C5-C6-C7 67°; C5-C6-C7-O8 5° | 4.64
4: C1-C2-C3-C4 -112°; C2-C3-C4-C5 -77°; C3-C4-C5-C6 -171°; C4-C5-C6-C7 75°; C5-C6-C7-O8 3° | 6.86
5: C1-C2-C3-C4 -119°; C2-C3-C4-C5 -177°; C3-C4-C5-C6 -60°; C4-C5-C6-C7 91°; C5-C6-C7-O8 8° | 6.86

### CC(C)(C)COc1cccc(CO)c1

1: C1-C2-C5-O6 -179°; C2-C5-O6-C7 178°; C5-O6-C7-C8 -177°; C10-C11-C12-O13 -132°; C11-C12-O13-H31 55° | 0.00
2: C1-C2-C5-O6 60°; C2-C5-O6-C7 179°; C5-O6-C7-C8 -1°; C10-C11-C12-O13 -57°; C11-C12-O13-H31 -52° | 1.39
3: C1-C2-C5-O6 -179°; C2-C5-O6-C7 -180°; C5-O6-C7-C8 -179°; C10-C11-C12-O13 37°; C11-C12-O13-H31 55° | 2.01
4: C1-C2-C5-O6 -61°; C2-C5-O6-C7 178°; C5-O6-C7-C8 1°; C10-C11-C12-O13 179°; C11-C12-O13-H31 -180° | 5.41
5: C1-C2-C5-O6 -180°; C2-C5-O6-C7 -180°; C5-O6-C7-C8 0°; C10-C11-C12-O13 25°; C11-C12-O13-H31 -175° | 6.20